# Calculated conformers (isolated molecules, atoms numbered as in the SMILES, hydrogens last, ±0.1 kcal/mol)

## CO[C@@H](N)[C@H](CF)Oc1nc(F)no1

conformer: shape | energy above the lowest (kcal/mol)
- 1: C1-O2-C3-N4 77°; O2-C3-N4-H19 45°; O2-C3-C5-C6 162°; C3-C5-C6-F7 169°; C3-C5-O8-C9 52° | 0.00
- 2: C1-O2-C3-N4 69°; O2-C3-N4-H19 55°; O2-C3-C5-C6 -57°; C3-C5-C6-F7 -56°; C3-C5-O8-C9 -154° | 0.22
- 3: C1-O2-C3-N4 71°; O2-C3-N4-H19 -167°; O2-C3-C5-C6 -170°; C3-C5-C6-F7 -47°; C3-C5-O8-C9 -154° | 0.25
- 4: C1-O2-C3-N4 70°; O2-C3-N4-H19 70°; O2-C3-C5-C6 -61°; C3-C5-C6-F7 171°; C3-C5-O8-C9 -85° | 0.51
- 5: C1-O2-C3-N4 134°; O2-C3-N4-H19 -153°; O2-C3-C5-C6 -169°; C3-C5-C6-F7 -46°; C3-C5-O8-C9 -155° | 1.99

## CO[C@@H](N)[C@H]1C[C@@H](CNC(=O)c2cnccn2)[C@@]1(Br)OC

- 1: C1-O2-C3-N4 71°; O2-C3-N4-H26 -62°; O2-C3-C5-C6 55°; C6-C7-C8-N9 166°; C7-C8-N9-C10 78° | 0.00
- 2: C1-O2-C3-N4 68°; O2-C3-N4-H26 -167°; O2-C3-C5-C6 70°; C6-C7-C8-N9 -62°; C7-C8-N9-C10 99° | 1.88
- 3: C1-O2-C3-N4 162°; O2-C3-N4-H26 -57°; O2-C3-C5-C6 176°; C6-C7-C8-N9 -70°; C7-C8-N9-C10 -80°; hydrogen bond N4-H···O20 2.25 Å | 2.31
- 4: C1-O2-C3-N4 69°; O2-C3-N4-H26 54°; O2-C3-C5-C6 -53°; C6-C7-C8-N9 -76°; C7-C8-N9-C10 90° | 3.02

## CO[C@@H](N)[C@@H]1CCC[C@@H](O)S1

- 1: C1-O2-C3-N4 65°; O2-C3-N4-H16 81°; O2-C3-C5-C6 62°; C8-C9-O10-H26 -173°; C3 on C5 axial; O10 on C9 equatorial | 0.00
- 2: C1-O2-C3-N4 160°; O2-C3-N4-H16 -63°; O2-C3-C5-C6 -64°; C8-C9-O10-H26 -175°; C3 on C5 axial; O10 on C9 equatorial | 2.21
- 3: C1-O2-C3-N4 65°; O2-C3-N4-H16 79°; O2-C3-C5-C6 -56°; C8-C9-O10-H26 175° | 2.68
- 4: C1-O2-C3-N4 73°; O2-C3-N4-H16 51°; O2-C3-C5-C6 180°; C8-C9-O10-H26 168° | 3.04
- 5: C1-O2-C3-N4 66°; O2-C3-N4-H16 -165°; O2-C3-C5-C6 59°; C8-C9-O10-H26 170° | 3.04